Conformers, computed (isolated molecules, atoms numbered as in the SMILES, hydrogens last, ±0.4 kJ/mol)

**CC(C)CS(=O)(=O)NCC1CC1**

conformer	shape	ΔE (kJ/mol)
1	C1-C2-C4-S5 -156°; C2-C4-S5-O6 180°; C4-S5-N8-C9 97°; S5-N8-C9-C10 -84°; N8-C9-C10-C11 90°	0.00
2	C1-C2-C4-S5 71°; C2-C4-S5-O6 -76°; C4-S5-N8-C9 -96°; S5-N8-C9-C10 -85°; N8-C9-C10-C11 -81°	0.71
3	C1-C2-C4-S5 74°; C2-C4-S5-O6 171°; C4-S5-N8-C9 -109°; S5-N8-C9-C10 -81°; N8-C9-C10-C11 -79°	1.56
4	C1-C2-C4-S5 -73°; C2-C4-S5-O6 70°; C4-S5-N8-C9 -99°; S5-N8-C9-C10 -177°; N8-C9-C10-C11 81°	2.97
5	C1-C2-C4-S5 71°; C2-C4-S5-O6 -78°; C4-S5-N8-C9 -100°; S5-N8-C9-C10 68°; N8-C9-C10-C11 143°	3.89

**CC(C)CS(=O)(=O)NCC=O**

conformer	shape	ΔE (kJ/mol)
1	C1-C2-C4-S5 -80°; C2-C4-S5-O6 178°; C4-S5-N8-C9 -72°; S5-N8-C9-C10 99°; N8-C9-C10-O11 1°	0.00
2	C1-C2-C4-S5 -66°; C2-C4-S5-O6 79°; C4-S5-N8-C9 98°; S5-N8-C9-C10 142°; N8-C9-C10-O11 -3°	0.46
3	C1-C2-C4-S5 -166°; C2-C4-S5-O6 61°; C4-S5-N8-C9 -70°; S5-N8-C9-C10 101°; N8-C9-C10-O11 0°	1.60
4	C1-C2-C4-S5 -178°; C2-C4-S5-O6 163°; C4-S5-N8-C9 -83°; S5-N8-C9-C10 95°; N8-C9-C10-O11 0°	2.94

**CC(C)CS(=O)(=O)NCCl**

conformer	shape	ΔE (kJ/mol)
1	C1-C2-C4-S5 158°; C2-C4-S5-O6 51°; C4-S5-N8-C9 -73°; S5-N8-C9-Cl10 85°	0.00
2	C1-C2-C4-S5 -167°; C2-C4-S5-O6 59°; C4-S5-N8-C9 78°; S5-N8-C9-Cl10 -84°	1.69
3	C1-C2-C4-S5 66°; C2-C4-S5-O6 -79°; C4-S5-N8-C9 -79°; S5-N8-C9-Cl10 86°	1.79
4	C1-C2-C4-S5 -81°; C2-C4-S5-O6 162°; C4-S5-N8-C9 75°; S5-N8-C9-Cl10 -91°	6.89
5	C1-C2-C4-S5 -69°; C2-C4-S5-O6 -71°; C4-S5-N8-C9 78°; S5-N8-C9-Cl10 -86°	7.55

**CC(C)CS(=O)(=O)NCO**

conformer	shape	ΔE (kJ/mol)
1	C1-C2-C4-S5 -70°; C2-C4-S5-O6 -57°; C4-S5-N8-C9 97°; S5-N8-C9-O10 71°; N8-C9-O10-H23 -65°; hydrogen bond O10-H···O6 2.17 Å	0.00
2	C1-C2-C4-S5 163°; C2-C4-S5-O6 70°; C4-S5-N8-C9 -101°; S5-N8-C9-O10 -71°; N8-C9-O10-H23 66°; hydrogen bond O10-H···O6 2.19 Å	1.06
3	C1-C2-C4-S5 -169°; C2-C4-S5-O6 -76°; C4-S5-N8-C9 -106°; S5-N8-C9-O10 64°; N8-C9-O10-H23 -81°	12.41
4	C1-C2-C4-S5 80°; C2-C4-S5-O6 -51°; C4-S5-N8-C9 68°; S5-N8-C9-O10 -80°; N8-C9-O10-H23 -177°	12.61
5	C1-C2-C4-S5 -72°; C2-C4-S5-O6 -60°; C4-S5-N8-C9 73°; S5-N8-C9-O10 -80°; N8-C9-O10-H23 179°	13.60

**CC(C)CS(=O)(=O)NCc1ccccc1**

conformer	shape	ΔE (kJ/mol)
1	C1-C2-C4-S5 -159°; C2-C4-S5-O6 177°; C4-S5-N8-C9 93°; S5-N8-C9-C10 -75°; N8-C9-C10-C11 -67°	0.00
2	C1-C2-C4-S5 78°; C2-C4-S5-O6 69°; C4-S5-N8-C9 96°; S5-N8-C9-C10 -72°; N8-C9-C10-C11 108°	2.73
3	C1-C2-C4-S5 78°; C2-C4-S5-O6 174°; C4-S5-N8-C9 71°; S5-N8-C9-C10 -82°; N8-C9-C10-C11 116°	2.87
4	C1-C2-C4-S5 75°; C2-C4-S5-O6 -53°; C4-S5-N8-C9 97°; S5-N8-C9-C10 -74°; N8-C9-C10-C11 108°	7.02
5	C1-C2-C4-S5 162°; C2-C4-S5-O6 -170°; C4-S5-N8-C9 104°; S5-N8-C9-C10 99°; N8-C9-C10-C11 107°	7.29

**CCCNS(=O)(=O)CC(=O)OC**

conformer	shape	ΔE (kJ/mol)
1	C1-C2-C3-N4 -65°; C2-C3-N4-S5 161°; C3-N4-S5-O6 179°; N4-S5-C8-C9 64°; S5-C8-C9-O10 -61°	0.00
2	C1-C2-C3-N4 -179°; C2-C3-N4-S5 -166°; C3-N4-S5-O6 48°; N4-S5-C8-C9 -63°; S5-C8-C9-O10 60°	0.05
3	C1-C2-C3-N4 -63°; C2-C3-N4-S5 -164°; C3-N4-S5-O6 48°; N4-S5-C8-C9 -63°; S5-C8-C9-O10 60°	0.30
4	C1-C2-C3-N4 -62°; C2-C3-N4-S5 -114°; C3-N4-S5-O6 42°; N4-S5-C8-C9 -65°; S5-C8-C9-O10 62°	3.20
5	C1-C2-C3-N4 63°; C2-C3-N4-S5 167°; C3-N4-S5-O6 -48°; N4-S5-C8-C9 73°; S5-C8-C9-O10 121°	7.61